**Heats of reaction, computed (gas phase, 298.15 K, from a machine-learned potential, ±4 kJ/mol)**

{"reaction": "FC(F)(F)c1ccc2ccc(Br)cc2n1 + chlorine (ClCl) → FC(F)(F)c1ccc2c(Cl)cc(Br)cc2n1 + hydrogen chloride (Cl)", "type": "chlorination of the aromatic ring", "delta_h_kj_per_mol": -117.5}
{"reaction": "FC(F)(F)c1ccc2ccc(Br)cc2n1 + chlorine (ClCl) → FC(F)(F)c1ccc2cc(Cl)c(Br)cc2n1 + hydrogen chloride (Cl)", "type": "chlorination of the aromatic ring", "delta_h_kj_per_mol": -110.0}
{"reaction": "FC(F)(F)c1ccc2ccc(Br)cc2n1 + nitric acid (O[N+](=O)[O-]) → O=[N+]([O-])c1c(Br)ccc2ccc(C(F)(F)F)nc12 + water (O)", "type": "nitration of the aromatic ring with nitric acid", "delta_h_kj_per_mol": -84.6}
{"reaction": "FC(F)(F)c1ccc2ccc(Br)cc2n1 + methane (C) → Cc1ccc2ccc(Br)cc2n1 + fluoroform (FC(F)F)", "type": "exchange of groups with methane", "delta_h_kj_per_mol": 5.2}
{"reaction": "FC(F)(F)c1ccc2ccc(Br)cc2n1 + nitric acid (O[N+](=O)[O-]) → O=[N+]([O-])c1cc(C(F)(F)F)nc2cc(Br)ccc12 + water (O)", "type": "nitration of the aromatic ring with nitric acid", "delta_h_kj_per_mol": -95.6}
{"reaction": "FC(F)(F)c1ccc2ccc(Br)cc2n1 + hydrogen chloride (Cl) → FC(F)(F)c1ccc2ccc(Cl)cc2n1 + hydrogen bromide (Br)", "type": "exchange of bromine for chlorine", "delta_h_kj_per_mol": 5.0}
{"reaction": "FC(F)(F)c1ccc2ccc(Br)nc2c1 + chlorine (ClCl) → FC(F)(F)c1ccc2c(Cl)cc(Br)nc2c1 + hydrogen chloride (Cl)", "type": "chlorination of the aromatic ring", "delta_h_kj_per_mol": -118.5}
{"reaction": "FC(F)(F)c1ccc2ccc(Br)nc2c1 + chlorine (ClCl) → FC(F)(F)c1ccc2cc(Cl)c(Br)nc2c1 + hydrogen chloride (Cl)", "type": "chlorination of the aromatic ring", "delta_h_kj_per_mol": -108.5}
{"reaction": "FC(F)(F)c1ccc2ccc(Br)nc2c1 + nitric acid (O[N+](=O)[O-]) → O=[N+]([O-])c1cc2ccc(C(F)(F)F)cc2nc1Br + water (O)", "type": "nitration of the aromatic ring with nitric acid", "delta_h_kj_per_mol": -85.7}
{"reaction": "FC(F)(F)c1ccc2ccc(Br)nc2c1 + nitric acid (O[N+](=O)[O-]) → O=[N+]([O-])c1cc(C(F)(F)F)cc2nc(Br)ccc12 + water (O)", "type": "nitration of the aromatic ring with nitric acid", "delta_h_kj_per_mol": -102.2}
{"reaction": "FC(F)(F)c1ccc2ccc(Br)nc2c1 + hydrogen chloride (Cl) → FC(F)(F)c1ccc2ccc(Cl)nc2c1 + hydrogen bromide (Br)", "type": "exchange of bromine for chlorine", "delta_h_kj_per_mol": 2.3}
{"reaction": "FC(F)(F)c1ccc2ccc(Br)nc2c1 + methane (C) → Cc1ccc2ccc(Br)nc2c1 + fluoroform (FC(F)F)", "type": "exchange of groups with methane", "delta_h_kj_per_mol": 16.6}
{"reaction": "FC(F)(F)c1ccc2ccc(C(F)(F)F)nc2c1 + nitric acid (O[N+](=O)[O-]) → O=[N+]([O-])c1cc2ccc(C(F)(F)F)nc2cc1C(F)(F)F + water (O)", "type": "nitration of the aromatic ring with nitric acid", "delta_h_kj_per_mol": -85.5}
{"reaction": "FC(F)(F)c1ccc2ccc(C(F)(F)F)nc2c1 + chlorine (ClCl) → FC(F)(F)c1ccc2ccc(C(F)(F)F)c(Cl)c2n1 + hydrogen chloride (Cl)", "type": "chlorination of the aromatic ring", "delta_h_kj_per_mol": -96.9}
{"reaction": "FC(F)(F)c1ccc2ccc(C(F)(F)F)nc2c1 + methane (C) → Cc1ccc2ccc(C(F)(F)F)cc2n1 + fluoroform (FC(F)F)", "type": "exchange of groups with methane", "delta_h_kj_per_mol": 3.0}
{"reaction": "FC(F)(F)c1ccc2ccc(C(F)(F)F)nc2c1 + methane (C) → Cc1ccc2ccc(C(F)(F)F)nc2c1 + fluoroform (FC(F)F)", "type": "exchange of groups with methane", "delta_h_kj_per_mol": 15.3}
{"reaction": "FC(F)(F)c1ccc2ccc(C(F)(F)F)nc2c1 + nitric acid (O[N+](=O)[O-]) → O=[N+]([O-])c1c(C(F)(F)F)ccc2ccc(C(F)(F)F)nc12 + water (O)", "type": "nitration of the aromatic ring with nitric acid", "delta_h_kj_per_mol": -73.6}
{"reaction": "FC(F)(F)c1ccc2ccc(C(F)(F)F)nc2c1 + chlorine (ClCl) → FC(F)(F)c1ccc2cc(Cl)c(C(F)(F)F)cc2n1 + hydrogen chloride (Cl)", "type": "chlorination of the aromatic ring", "delta_h_kj_per_mol": -105.7}